Enthalpies of homolysis (computed, isolated molecules, 298.15 K, some bonds left out, ±2 kJ/mol)

CON=CC=Cc1cccs1

bond: radicals formed | enthalpy of homolysis (kJ/mol)
C-C: [CH]=CC=NOC + [c]1cccs1 | 520.8
C-H: CON=CC=Cc1cc[c]s1 + [H] | 492.0
C-H: CON=CC=Cc1[c]ccs1 + [H] | 484.0
C-H: CON=CC=Cc1c[c]cs1 + [H] | 483.8
C-C: [CH]=NOC + [CH]=Cc1cccs1 | 475.6
C-H: CON=[C]C=Cc1cccs1 + [H] | 441.4
C-H: CON=C[C]=Cc1cccs1 + [H] | 440.9
C-H: CON=CC=[C]c1cccs1 + [H] | 439.0
C-H: [CH2]ON=CC=Cc1cccs1 + [H] | 408.0
C-O: [CH3] + [O]N=CC=Cc1cccs1 | 266.1
N-O: C[O] + [N]=CC=Cc1cccs1 | 233.7

OOCC=COc1ccccc1

C-H: OOCC=COc1cc[c]cc1 + [H] | 475.7
C-H: OOCC=COc1[c]cccc1 + [H] | 473.7
C-H: OOCC=COc1c[c]ccc1 + [H] | 471.8
C-H: OOC[C]=COc1ccccc1 + [H] | 468.0
C-H: OOCC=[C]Oc1ccccc1 + [H] | 455.9
O-H: [O]OCC=COc1ccccc1 + [H] | 359.0
C-O: [CH]=CCOO + [O]c1ccccc1 | 337.1
C-O: [O]C=CCOO + [c]1ccccc1 | 322.0
C-O: [O]O + [CH2]C=COc1ccccc1 | 227.2
O-O: [OH] + [O]CC=COc1ccccc1 | 188.3

C#Cc1cc(C(C)C)[nH]n1

C-C: [C]#C + CC(C)c1c[c]n[nH]1 | 599.5
C-H: [C]#Cc1cc(C(C)C)[nH]n1 + [H] | 545.7
C-H: C#Cc1[c]c(C(C)C)[nH]n1 + [H] | 506.5
C-C: C#Cc1c[c][nH]n1 + C[CH]C | 455.9
C-H: C#Cc1cc(C([CH2])C)[nH]n1 + [H] | 424.8
N-H: C#CC1=N[N]C(C(C)C)=C1 + [H] | 423.7
C-H: C#Cc1cc([C](C)C)[nH]n1 + [H] | 358.3
C-C: C#Cc1cc([CH]C)[nH]n1 + [CH3] | 321.1

CC(=O)C1CCCC(C(C)=O)N1

C-H: CC(=O)C1[CH]CCC(C(C)=O)N1 + [H] | 418.4
C-H: CC(=O)C1C[CH]CC(C(C)=O)N1 + [H] | 414.7
N-H: CC(=O)C1CCCC(C(C)=O)[N]1 + [H] | 407.2
C-H: [CH2]C(=O)C1CCCC(C(C)=O)N1 + [H] | 405.0
C-C: [CH3] + CC(=O)C1CCCC([C]=O)N1 | 347.6
C-C: C[C]=O + CC(=O)C1CCC[CH]N1 | 315.2